Proton affinities, calculated (gas phase, 298.15 K, ±2 kJ/mol):

NS(=O)(=O)c1ccns1

{"ion_formed": "NS(=O)(=O)c1cc[nH+]s1", "atom": "N", "proton_affinity_kj_per_mol": 859.9}
{"ion_formed": "NS(=O)(=[OH+])c1ccns1", "atom": "O", "proton_affinity_kj_per_mol": 779.0}

NS(=O)(=O)c1ccoc1

{"ion_formed": "NS(=O)(=[OH+])c1ccoc1", "atom": "O", "proton_affinity_kj_per_mol": 805.6}

NS(=O)(=O)c1ccsc1

{"ion_formed": "NS(=O)(=[OH+])c1ccsc1", "atom": "O", "proton_affinity_kj_per_mol": 815.0}

NS(=O)(=O)c1cocn1

{"ion_formed": "NS(=O)(=O)c1coc[nH+]1", "atom": "N", "proton_affinity_kj_per_mol": 849.1}
{"ion_formed": "NS(=O)(=[OH+])c1cocn1", "atom": "O", "proton_affinity_kj_per_mol": 793.9}

NS(=O)(=O)c1csnn1

{"ion_formed": "NS(=O)(=O)c1csn[nH+]1", "atom": "N", "proton_affinity_kj_per_mol": 846.1}
{"ion_formed": "NS(=O)(=O)c1cs[nH+]n1", "atom": "N", "proton_affinity_kj_per_mol": 816.0}
{"ion_formed": "NS(=O)(=[OH+])c1csnn1", "atom": "O", "proton_affinity_kj_per_mol": 782.2}

NS(=O)(=O)c1ncco1

{"ion_formed": "NS(=O)(=O)c1[nH+]cco1", "atom": "N", "proton_affinity_kj_per_mol": 867.8}
{"ion_formed": "NS(=O)(=[OH+])c1ncco1", "atom": "O", "proton_affinity_kj_per_mol": 773.2}

NS(=O)(=O)c1nccs1

{"ion_formed": "NS(=O)(=O)c1[nH+]ccs1", "atom": "N", "proton_affinity_kj_per_mol": 883.2}
{"ion_formed": "NS(=O)(=[OH+])c1nccs1", "atom": "O", "proton_affinity_kj_per_mol": 794.0}

NS(=O)(=O)c1ncno1

{"ion_formed": "NS(=O)(=O)c1[nH+]cno1", "atom": "N", "proton_affinity_kj_per_mol": 817.5}
{"ion_formed": "NS(=O)(=O)c1nc[nH+]o1", "atom": "N", "proton_affinity_kj_per_mol": 780.0}
{"ion_formed": "NS(=O)(=[OH+])c1ncno1", "atom": "O", "proton_affinity_kj_per_mol": 731.0}

NS(=O)(=O)c1ncsn1

{"ion_formed": "NS(=O)(=O)c1nsc[nH+]1", "atom": "N", "proton_affinity_kj_per_mol": 850.4}
{"ion_formed": "NS(=O)(=O)c1ncs[nH+]1", "atom": "N", "proton_affinity_kj_per_mol": 828.3}
{"ion_formed": "NS(=O)(=[OH+])c1ncsn1", "atom": "O", "proton_affinity_kj_per_mol": 795.3}

NS(=O)(=O)c1nnon1

{"ion_formed": "NS(=O)(=O)c1non[nH+]1", "atom": "N", "proton_affinity_kj_per_mol": 736.4}
{"ion_formed": "NS(=O)(=O)c1nno[nH+]1", "atom": "N", "proton_affinity_kj_per_mol": 721.4}
{"ion_formed": "NS(=O)(=[OH+])c1nnon1", "atom": "O", "proton_affinity_kj_per_mol": 717.7}
{"ion_formed": "NS(=O)(=O)c1n[nH+]on1", "atom": "N", "proton_affinity_kj_per_mol": 684.1}

Nc1[nH]ccc1S

{"ion_formed": "[NH3+]c1[nH]ccc1S", "atom": "N", "proton_affinity_kj_per_mol": 868.7}
{"ion_formed": "Nc1[nH]ccc1[SH2+]", "atom": "S", "proton_affinity_kj_per_mol": 826.0}

Nc1[nH]ncc1Cl

{"ion_formed": "[NH3+]c1[nH]ncc1Cl", "atom": "N", "proton_affinity_kj_per_mol": 813.8}